Calculated conformers (gas phase, atoms numbered as in the SMILES, hydrogens last, ±0.4 kJ/mol)

c1nc2c([nH]1)S[C@@H](NC[C@@]13NCNC[C@@H]1CSS3)C2:

conformer  shape                                                                                                                    relative energy (kJ/mol)
1          S6-C7-N8-C9 -57°; C7-N8-C9-C10 -168°; N8-C9-C10-N11 60°; C9 on C10 equatorial; S18 on C10 axial; C16 on C15 equatorial   0.0
2          S6-C7-N8-C9 -83°; C7-N8-C9-C10 76°; N8-C9-C10-N11 -83°; C9 on C10 equatorial; S18 on C10 axial; C16 on C15 equatorial    9.8
3          S6-C7-N8-C9 54°; C7-N8-C9-C10 146°; N8-C9-C10-N11 -64°; C9 on C10 equatorial; S18 on C10 axial; C16 on C15 equatorial    10.1
4          S6-C7-N8-C9 54°; C7-N8-C9-C10 175°; N8-C9-C10-N11 169°; C9 on C10 equatorial; S18 on C10 axial; C16 on C15 equatorial    11.9
5          S6-C7-N8-C9 -172°; C7-N8-C9-C10 158°; N8-C9-C10-N11 -64°; C9 on C10 equatorial; S18 on C10 axial; C16 on C15 equatorial  13.8

c1nc2c([nH]1)S[C@@H](NC[C@]13NCNC[C@@H]1CSS3)C2:

conformer  shape                                                                                                                   relative energy (kJ/mol)
1          S6-C7-N8-C9 -57°; C7-N8-C9-C10 170°; N8-C9-C10-N11 -49°; C9 on C10 axial; S18 on C10 equatorial; C16 on C15 equatorial  0.0
2          S6-C7-N8-C9 -60°; C7-N8-C9-C10 152°; N8-C9-C10-N11 49°; hydrogen bond N8-H···N13 2.00 Å                                 9.9
3          S6-C7-N8-C9 -72°; C7-N8-C9-C10 170°; N8-C9-C10-N11 -56°; C9 on C10 axial; S18 on C10 equatorial; C16 on C15 equatorial  13.6
4          S6-C7-N8-C9 -63°; C7-N8-C9-C10 -99°; N8-C9-C10-N11 -45°; hydrogen bond N11-H···N8 2.23 Å                                14.8
5          S6-C7-N8-C9 -59°; C7-N8-C9-C10 165°; N8-C9-C10-N11 37°; hydrogen bond N8-H···N13 2.04 Å                                 16.4

c1nc2c([nH]1)SC[C@@H](C[C@@H]1CCCCNC1)CCC2:

conformer  shape                                   relative energy (kJ/mol)
1          C7-C8-C9-C10 61°; C8-C9-C10-C11 -99°    0.0
2          C7-C8-C9-C10 -73°; C8-C9-C10-C11 -78°   0.1
3          C7-C8-C9-C10 -53°; C8-C9-C10-C11 -59°   0.8
4          C7-C8-C9-C10 -60°; C8-C9-C10-C11 -55°   4.2
5          C7-C8-C9-C10 -97°; C8-C9-C10-C11 -171°  9.6

c1nc2c(c3[nH]nnc13)C[C@@H](/N=N/[C@@H]1[C@@H]3CCCN[C@@H]31)C2:

conformer  shape                                         relative energy (kJ/mol)
1          C10-C11-N12-N13 -124°; N12-N13-C14-C15 -139°  0.0
2          C10-C11-N12-N13 -121°; N12-N13-C14-C15 -151°  2.6
3          C10-C11-N12-N13 -129°; N12-N13-C14-C15 -154°  2.7
4          C10-C11-N12-N13 -124°; N12-N13-C14-C15 -151°  3.1
5          C10-C11-N12-N13 54°; N12-N13-C14-C15 -150°    11.1

c1nc2c(c3[nH]nnc13)C[C@@H](/N=N/[C@H]1[C@@H]3CCCN[C@@H]31)C2:

conformer  shape                                        relative energy (kJ/mol)
1          C10-C11-N12-N13 -120°; N12-N13-C14-C15 147°  0.0
2          C10-C11-N12-N13 -127°; N12-N13-C14-C15 145°  0.0
3          C10-C11-N12-N13 -124°; N12-N13-C14-C15 146°  0.1
4          C10-C11-N12-N13 -129°; N12-N13-C14-C15 144°  0.1
5          C10-C11-N12-N13 -124°; N12-N13-C14-C15 -29°  2.6

c1nc2c(c3[nH]nnc13)C[C@@H](/N=N/[C@H]1[C@@H]3CCCN[C@H]31)C2:

conformer  shape                                        relative energy (kJ/mol)
1          C10-C11-N12-N13 -120°; N12-N13-C14-C15 151°  0.0
2          C10-C11-N12-N13 -124°; N12-N13-C14-C15 149°  0.1